## Proton affinities (computed, isolated molecules, 298.15 K, ±2 kJ/mol)

### Cc1nncs1

ion formed	atom	proton affinity (kJ/mol)
Cc1[nH+]ncs1	N	896.8
Cc1n[nH+]cs1	N	893.8

### COC(O)(CS)C(F)(F)F

ion formed	atom	proton affinity (kJ/mol)
C[OH+]C(O)(CS)C(F)(F)F	O	786.0
COC(O)(C[SH2+])C(F)(F)F	S	778.5
COC([OH2+])(CS)C(F)(F)F	O	758.7

### CS(=O)(=O)COC(=O)NCS

ion formed	atom	proton affinity (kJ/mol)
CS(=O)(=O)COC(=[OH+])NCS	O	858.5
CS(=O)(=O)COC(=O)NC[SH2+]	S	825.9